Reaction energies, computed (isolated molecules, 298.15 K, machine-learned potential, ±0.7 kcal/mol)

reaction	type	heat of reaction (kcal/mol)	ΔG (kcal/mol)
CC(=O)c1cccc(C(=O)CCl)c1 + methane, C -> ethane, CC + O=Cc1cccc(C(=O)CCl)c1	exchange of groups with methane	9.0	8.2
CC(=O)c1cccc(C(=O)CCl)c1 + chlorine, ClCl -> CC(=O)c1cccc(C(=O)CCl)c1Cl + hydrogen chloride, Cl	chlorination of the aromatic ring	-21.1	-20.4
CC(=O)c1cccc(C(=O)CCl)c1 + nitric acid, O[N+](=O)[O-] -> CC(=O)c1ccc([N+](=O)[O-])c(C(=O)CCl)c1 + water, O	nitration of the aromatic ring with nitric acid	-24.4	-22.6
CC(=O)c1cccc(C(=O)CCl)c1 + water, O -> CC(=O)c1cccc(C(O)(O)CCl)c1	hydration of the carbonyl group	-7.3	4.7
CC(=O)c1cccc(C(=O)CCl)c1 + hydroxylamine, NO -> CC(=NO)c1cccc(C(=O)CCl)c1 + water, O	oxime formation	-10.5	-8.8
CC(=O)c1cccc(C(=O)CCl)c1 + hydroxylamine, NO -> CC(=O)c1cccc(C(CCl)=NO)c1 + water, O	oxime formation	-11.2	-9.4
CC(=O)c1cccc(C(=O)CCl)c1 + nitric acid, O[N+](=O)[O-] -> CC(=O)c1cc(C(=O)CCl)ccc1[N+](=O)[O-] + water, O	nitration of the aromatic ring with nitric acid	-22.9	-21.6
CC(=O)c1cccc(C(=O)CCl)c1 + chlorine, ClCl -> CC(=O)c1cccc(C(=O)C(Cl)Cl)c1 + hydrogen chloride, Cl	chlorination of a saturated carbon	-25.0	-24.2
CCc1ccc(N)s1 + chlorine, ClCl -> CC(Cl)c1ccc(N)s1 + hydrogen chloride, Cl	chlorination of a saturated carbon	-30.5	-29.7
CCc1ccc(N)s1 + chlorine, ClCl -> Nc1ccc(CCCl)s1 + hydrogen chloride, Cl	chlorination of a saturated carbon	-28.9	-28.5
CCc1ccc(N)s1 + methane, C -> ethane, CC + Cc1ccc(N)s1	exchange of groups with methane	2.7	1.8
CCc1ccc(N)s1 + nitric acid, O[N+](=O)[O-] -> CCc1cc([N+](=O)[O-])c(N)s1 + water, O	nitration of the aromatic ring with nitric acid	-35.8	-33.8
CCc1ccc(N)s1 + nitric acid, O[N+](=O)[O-] -> CCc1sc(N)cc1[N+](=O)[O-] + water, O	nitration of the aromatic ring with nitric acid	-30.6	-28.7
CCc1ccc(N)s1 + chlorine, ClCl -> CCc1sc(N)cc1Cl + hydrogen chloride, Cl	chlorination of the aromatic ring	-29.2	-28.8
CCc1ccc(N)s1 + chlorine, ClCl -> CCc1cc(Cl)c(N)s1 + hydrogen chloride, Cl	chlorination of the aromatic ring	-29.6	-29.0
O=C(OCC(F)F)c1nncc2nn[nH]c12 + methane, C -> CC(F)F + COC(=O)c1nncc2nn[nH]c12	exchange of groups with methane	-0.3	-2.7
O=C(OCC(F)F)c1nncc2nn[nH]c12 + methane, C -> Cc1nncc2nn[nH]c12 + O=COCC(F)F	exchange of groups with methane	6.2	3.3
O=C(OCC(F)F)c1nncc2nn[nH]c12 + water, O -> O=C(O)c1nncc2nn[nH]c12 + OCC(F)F	hydrolysis of the C(=O)-O bond	-1.7	-3.1
O=C(OCC(F)F)c1nncc2nn[nH]c12 + nitric acid, O[N+](=O)[O-] -> O=C(OCC(F)F)c1nnc([N+](=O)[O-])c2nn[nH]c12 + water, O	nitration of the aromatic ring with nitric acid	-19.5	-18.2
O=C(OCC(F)F)c1nncc2nn[nH]c12 + chlorine, ClCl -> O=C(OCC(F)(F)Cl)c1nncc2nn[nH]c12 + hydrogen chloride, Cl	chlorination of a saturated carbon	-28.7	-27.2
O=C(OCC(F)F)c1nncc2nn[nH]c12 + chlorine, ClCl -> O=C(OCC(F)F)c1nnc(Cl)c2nn[nH]c12 + hydrogen chloride, Cl	chlorination of the aromatic ring	-27.8	-27.3
O=C(OCC(F)F)c1nncc2nn[nH]c12 + chlorine, ClCl -> O=C(OC(Cl)C(F)F)c1nncc2nn[nH]c12 + hydrogen chloride, Cl	chlorination of a saturated carbon	-26.8	-25.8
CC(=O)OCC(=O)C(=O)O + methanol, CO -> COC(=O)C(=O)COC(C)=O + water, O	esterification with methanol	-3.6	-2.6
CC(=O)OCC(=O)C(=O)O + methylamine, CN -> CNC(=O)C(=O)COC(C)=O + water, O	condensation of the acid with methylamine	-12.0	-11.5
CC(=O)OCC(=O)C(=O)O + hydroxylamine, NO -> CC(=O)OCC(=NO)C(=O)O + water, O	oxime formation	-11.3	-10.0
CC(=O)OCC(=O)C(=O)O + water, O -> acetic acid, CC(=O)O + O=C(O)C(=O)CO	hydrolysis of the C(=O)-O bond	2.0	0.4
CC(=O)OCC(=O)C(=O)O + hydrogen, [H][H] -> CC(=O)OCC(O)C(=O)O	hydrogenation of the C=O bond	-22.2	-12.9
CC(=O)OCC(=O)C(=O)O + chlorine, ClCl -> O=C(CCl)OCC(=O)C(=O)O + hydrogen chloride, Cl	chlorination of a saturated carbon	-21.9	-20.9
CC(=O)OCC(=O)C(=O)O + methanol, CO -> COC(O)(COC(C)=O)C(=O)O	addition of methanol to the carbonyl group	-13.7	0.5
CC(=O)OCC(=O)C(=O)O + chlorine, ClCl -> CC(=O)OC(Cl)C(=O)C(=O)O + hydrogen chloride, Cl	chlorination of a saturated carbon	-24.2	-23.6
NCC(CS)C(F)(F)F + methane, C -> CCS + NCCC(F)(F)F	exchange of groups with methane	3.7	0.9
NCC(CS)C(F)(F)F + chlorine, ClCl -> NCC(C(S)Cl)C(F)(F)F + hydrogen chloride, Cl	chlorination of a saturated carbon	-24.6	-23.6
NCC(CS)C(F)(F)F + methane, C -> CC(CS)C(F)(F)F + methylamine, CN	exchange of groups with methane	4.8	2.3
NCC(CS)C(F)(F)F + chlorine, ClCl -> NC(Cl)C(CS)C(F)(F)F + hydrogen chloride, Cl	chlorination of a saturated carbon	-29.8	-29.2
CC(=O)NCCC(CO)CCN + water, O -> acetic acid, CC(=O)O + NCCC(CO)CCN	hydrolysis of the C(=O)-N bond	5.9	5.5
CC(=O)NCCC(CO)CCN + chlorine, ClCl -> CC(=O)NCCC(CCN)C(O)Cl + hydrogen chloride, Cl	chlorination of a saturated carbon	-38.4	-36.8
CC(=O)NCCC(CO)CCN + methane, C -> CCC(CO)CCN + N-methylacetamide, CNC(C)=O	exchange of groups with methane	5.0	1.9
CC(=O)NCCC(CO)CCN -> CC(=O)NCCC(C=O)CCN + hydrogen, [H][H]	loss of hydrogen from the alcohol	17.3	8.2
CC(=O)NCCC(CO)CCN -> C=C(CCN)CCNC(C)=O + water, O	loss of water	6.0	-4.1
CC(=O)NCCC(CO)CCN + chlorine, ClCl -> CC(=O)NCCC(CO)CC(N)Cl + hydrogen chloride, Cl	chlorination of a saturated carbon	-35.9	-35.3
CC(=O)NCCC(CO)CCN + methane, C -> CC(=O)NCCC(C)CCN + methanol, CO	exchange of groups with methane	7.9	5.4